## Geometry, computed (gas phase, Å, at the energy minimum)

29
C14H12N2S
C 0.8366 1.3771 -1.2280
H 1.5486 -0.8680 -5.6963
N 1.3189 -0.3629 -2.9867
H 1.2600 2.2035 -1.7803
C -0.2845 0.4922 0.7600
C -2.0213 0.0822 2.5159
C 0.2802 1.5569 0.0281
C -0.2383 1.6184 2.9927
H 0.1412 -3.0144 -1.6473
C -0.7656 1.8376 4.2595
C 0.2615 -0.9620 -1.0382
C 1.0578 -1.6431 -2.9824
H -0.2673 2.5177 4.9362
C -0.2974 -0.7939 0.2208
H 0.2551 2.5485 0.4580
H 3.1078 -1.1955 -4.9123
C -0.8568 0.7356 2.1024
C -1.9214 1.1769 4.6612
C -2.5477 0.2985 3.7836
N 0.4262 -2.0730 -1.8432
H -2.3300 1.3447 5.6476
H -2.5294 -0.5825 1.8303
H 0.6755 2.1161 2.6982
S 1.4330 -2.7768 -4.2481
C 2.2415 -1.6437 -5.3874
H 2.5430 -2.2464 -6.2401
H -3.4523 -0.2125 4.0826
H -0.7031 -1.6245 0.7820
C 0.8281 0.0935 -1.7688

Structure: CSc1nc2ccc(-c3ccccc3)cc2[nH]1

26
C9H11F3O3
H -1.3762 0.0473 -0.8590
C -0.0646 1.9770 1.8056
F 2.7506 -0.4809 -1.5470
C 0.5493 0.6752 -0.2152
H 1.0532 2.7337 0.1092
C -1.4086 -2.6107 -0.5938
H 0.8686 1.8575 2.3642
C -0.2324 -1.6941 -0.4104
O -2.5602 -2.2735 -0.6824
H -1.8248 -4.4158 -0.8146
H 0.4025 -2.1006 0.3787
O 0.8982 0.7497 -1.6224
O -1.0218 -3.8998 -0.6692
F 2.9139 1.6403 -1.2821
C -1.2638 -0.1428 1.2613
C 0.2250 2.0569 0.3106
C 2.1996 0.6910 -1.9024
H -1.4595 0.8301 3.0976
H -0.6517 2.4291 -0.2225
F 2.3588 0.8375 -3.2053
H 0.3501 -1.7393 -1.3323
C -0.9899 0.8392 2.1219
H 1.3972 0.2545 0.3315
C -0.6434 -0.2583 -0.1068
H -1.9682 -0.9178 1.5353
H -0.5019 2.9149 2.1496

Structure: O=C(O)C[C@H]1C=CCC[C@@H]1OC(F)(F)F

22
C8H10N2O2
H 2.4622 1.9434 -0.9314
C -0.0088 -1.2835 -0.5838
H -0.3108 -2.7380 1.7353
N -2.0559 -0.1777 3.0499
C -1.4519 -1.3588 2.9238
H -1.3592 1.0319 -0.0205
H 0.9712 2.4332 -3.0772
C -1.3616 0.3308 0.8032
C -2.0021 0.6422 1.9937
O 1.8829 2.5893 -2.7923
H 1.9307 -0.4464 -0.3451
O -0.0782 0.9016 -2.3483
H -2.5007 1.5955 2.1101
H -1.5030 -2.0142 3.7837
N 1.0900 -0.3865 -0.8923
H -0.6906 -1.2390 -1.4310
C 0.9499 0.6592 -1.7349
C -0.7821 -1.7649 1.7731
H 0.3778 -2.2984 -0.5061
C 2.1712 1.5468 -1.9087
H 2.9990 0.9391 -2.2851
C -0.7301 -0.9057 0.6838

Structure: O=C(CO)NCc1ccncc1

40
C16H20N2O2
C -0.0679 1.0624 1.1426
C 0.8620 0.7139 -3.7163
H 2.2069 -0.7575 -3.4740
H -2.3398 0.0694 5.8219
H 3.0752 1.3637 -0.5827
N 2.2374 0.2302 -3.7067
H -0.1624 -3.0578 3.6057
C 2.4710 0.7999 -1.2946
H 1.0791 2.4031 -1.5386
H 0.9058 1.7704 -3.9992
C 0.1548 0.6604 -2.3483
C 1.0382 1.3413 -1.2721
C -1.4588 -0.7625 4.0620
H 4.0557 0.5070 -2.7357
H -1.7540 -3.1225 2.8091
H -0.5249 -1.3045 2.1904
C -0.2052 -0.7635 -1.9584
O -1.6774 -2.0070 4.5588
C -1.2401 -3.0985 3.7714
H 2.4686 -0.2440 -0.9769
C -1.8780 0.2962 4.8721
O 0.5935 -1.6752 -2.0745
N 0.0428 0.0308 -4.6964
C 3.0458 0.9133 -2.7017
H -0.9527 2.8929 2.8899
H -1.4869 -3.9909 4.3361
H -2.3032 -0.7499 -2.2561
H -0.7737 1.2277 -2.4292
C -0.6793 0.8201 2.4136
C -1.0965 1.8756 3.2216
H 0.4533 0.1632 -5.6119
C 0.4376 1.2254 0.0557
C -1.6946 1.6011 4.4487
C -1.6014 -0.9938 -1.4567
H 3.1137 1.9676 -2.9867
C -0.8608 -0.5069 2.8344
H -1.7268 -2.0290 -1.1534
H 0.0709 -0.9671 -4.5196
H -2.0205 2.4157 5.0798
H -1.8076 -0.3208 -0.6241

Structure: COc1cccc(C#C[C@H]2CCN[C@@H](N)[C@H]2C(C)=O)c1

29
C8H18N2S
H -1.0416 2.2947 -2.1606
S -0.7764 -0.8731 3.4941
H 0.7910 1.8647 -0.1007
H 0.0081 -0.5066 -2.7755
H 1.6455 -1.0249 3.6759
H -1.1346 1.4366 -3.6941
C -1.1138 1.3052 -2.6127
C 0.8017 -1.6971 3.8144
H -1.4820 -2.2089 1.1755
C 1.3876 1.0990 -2.6022
H -0.8719 -1.7680 -1.2089
H 0.2702 -2.0321 0.9223
H 0.9246 -2.5890 3.2040
N 0.1005 0.0244 -0.8067
C 0.0766 0.4306 -2.2170
H 1.4997 2.0689 -2.1174
H 0.1865 1.4125 2.2722
C -0.9259 -0.9534 -0.4851
H 1.2982 0.1994 1.5956
H 1.4192 1.2685 -3.6781
H -2.0617 0.8607 -2.3114
C -0.6940 -1.5061 0.9091
C 0.0291 1.1250 0.1427
H -1.9389 -0.5242 -0.5243
N -0.7150 -0.4117 1.8735
C 0.2787 0.6056 1.5470
H 0.7605 -1.9942 4.8616
H 2.2307 0.4717 -2.3192
H -0.9526 1.6217 0.1258

Structure: CSN1CCN(C(C)C)CC1